# Torsional energies, calculated (isolated molecules, the rest relaxed at each angle, atoms numbered as in the SMILES, hydrogens last, from a machine-learned potential, ±0.4 kJ/mol)

## O=C1CC[C@@H]1S

C4-C5-S6-H12 angle (degrees),relative energy (kJ/mol)
0,9
15,10
30,9
45,7
60,5
75,4
90,4
105,5
120,6
135,6
150,5
165,3
180,2
195,1
210,1
225,0
240,0
255,0
270,0
285,0
300,0
315,1
330,4
345,7

## C#CCc1ccnc(O)c1

C2-C3-C4-C5 angle (degrees),relative energy (kJ/mol)
0,1
15,1
30,1
45,2
60,2
75,3
90,4
105,4
120,4
135,3
150,1
165,0
180,0
195,0
210,1
225,3
240,4
255,4
270,4
285,3
300,2
315,2
330,1
345,1

## CCC[Si](C)(C)C

C2-C3-Si4-C5 angle (degrees),relative energy (kJ/mol)
0,8
15,6
30,3
45,1
60,0
75,1
90,3
105,6
120,8
135,6
150,3
165,1
180,0
195,1
210,3
225,6
240,8
255,6
270,3
285,1
300,0
315,1
330,3
345,6